# Computed conformers (isolated molecules, atoms numbered as in the SMILES, hydrogens last, from a machine-learned potential, ±0.004 eV)

## CC(=O)[C@](N)(C#N)CCCO

conformer	shape	relative energy (eV)
1	C1-C2-C4-N5 177°; C2-C4-N5-H15 -13°; C2-C4-C8-C9 -48°; C4-C8-C9-C10 -55°; C8-C9-C10-O11 -49°; hydrogen bond N5-H···O3 2.10 Å; hydrogen bond O11-H···N5 2.08 Å	0.000
2	C1-C2-C4-N5 84°; C2-C4-N5-H15 -176°; C2-C4-C8-C9 78°; C4-C8-C9-C10 -58°; C8-C9-C10-O11 68°	0.024
3	C1-C2-C4-N5 -171°; C2-C4-N5-H15 -30°; C2-C4-C8-C9 -178°; C4-C8-C9-C10 178°; C8-C9-C10-O11 60°	0.045
4	C1-C2-C4-N5 -172°; C2-C4-N5-H15 -30°; C2-C4-C8-C9 -62°; C4-C8-C9-C10 170°; C8-C9-C10-O11 -64°	0.057
5	C1-C2-C4-N5 -173°; C2-C4-N5-H15 -33°; C2-C4-C8-C9 -60°; C4-C8-C9-C10 -178°; C8-C9-C10-O11 61°	0.066

## CCCc1ccc(O)nc1

conformer	shape	relative energy (eV)
1	C1-C2-C3-C4 64°; C2-C3-C4-C5 72°; C6-C7-O8-H20 180°	0.000
2	C1-C2-C3-C4 -178°; C2-C3-C4-C5 78°; C6-C7-O8-H20 180°	0.002

## C[C@H](N)CO

conformer	shape	relative energy (eV)
1	C1-C2-N3-H10 71°; C1-C2-C4-O5 -179°; C2-C4-O5-H14 -40°; hydrogen bond O5-H···N3 2.20 Å	0.000
2	C1-C2-N3-H10 159°; C1-C2-C4-O5 173°; C2-C4-O5-H14 -73°	0.063
3	C1-C2-N3-H10 -177°; C1-C2-C4-O5 -177°; C2-C4-O5-H14 -171°	0.064
4	C1-C2-N3-H10 51°; C1-C2-C4-O5 62°; C2-C4-O5-H14 171°	0.105
5	C1-C2-N3-H10 -72°; C1-C2-C4-O5 64°; C2-C4-O5-H14 -73°	0.113

## COC1CCN(c2ccccc2)CC1

conformer	shape	relative energy (eV)
1	C1-O2-C3-C4 73°; C5-N6-C7-C8 -124°	0.000
2	C1-O2-C3-C4 -74°; C5-N6-C7-C8 -124°	0.003
3	C1-O2-C3-C4 69°; C5-N6-C7-C8 -42°	0.043
4	C1-O2-C3-C4 -63°; C5-N6-C7-C8 -123°	0.089
5	C1-O2-C3-C4 -59°; C5-N6-C7-C8 143°	0.123

## CC(=O)CC(=O)O/N=C/CN

conformer	shape	relative energy (eV)
1	C1-C2-C4-C5 37°; C2-C4-C5-O6 -117°; C4-C5-O7-N8 -3°; C5-O7-N8-C9 -178°; N8-C9-C10-N11 2°	0.000
2	C1-C2-C4-C5 -161°; C2-C4-C5-O6 -115°; C4-C5-O7-N8 -2°; C5-O7-N8-C9 -172°; N8-C9-C10-N11 -2°	0.022
3	C1-C2-C4-C5 -160°; C2-C4-C5-O6 -115°; C4-C5-O7-N8 -2°; C5-O7-N8-C9 -172°; N8-C9-C10-N11 -121°	0.028
4	C1-C2-C4-C5 -31°; C2-C4-C5-O6 112°; C4-C5-O7-N8 7°; C5-O7-N8-C9 -174°; N8-C9-C10-N11 -121°	0.036
5	C1-C2-C4-C5 -70°; C2-C4-C5-O6 9°; C4-C5-O7-N8 -178°; C5-O7-N8-C9 -178°; N8-C9-C10-N11 0°	0.039

## CCC/C=N\CCO

conformer	shape	relative energy (eV)
1	C1-C2-C3-C4 66°; C2-C3-C4-N5 -117°; C4-N5-C6-C7 169°; N5-C6-C7-O8 56°; C6-C7-O8-H21 -50°; hydrogen bond O8-H···N5 2.26 Å	0.000
2	C1-C2-C3-C4 -67°; C2-C3-C4-N5 113°; C4-N5-C6-C7 180°; N5-C6-C7-O8 56°; C6-C7-O8-H21 -52°; hydrogen bond O8-H···N5 2.28 Å	0.002
3	C1-C2-C3-C4 -179°; C2-C3-C4-N5 -141°; C4-N5-C6-C7 -173°; N5-C6-C7-O8 -56°; C6-C7-O8-H21 51°; hydrogen bond O8-H···N5 2.27 Å	0.011
4	C1-C2-C3-C4 178°; C2-C3-C4-N5 102°; C4-N5-C6-C7 -176°; N5-C6-C7-O8 57°; C6-C7-O8-H21 -53°; hydrogen bond O8-H···N5 2.30 Å	0.014